Geometry and vibrations (computed, isolated molecules, Å, at the energy minimum):

O=CC[C@H](Cc1ccc(Cl)cc1)[N+](=O)[O-], C10H10ClNO3:

Vibrational wavenumbers, cm⁻¹: 22, 46, 53, 60, 87, 133, 158, 183, 206, 270, 304, 316, 364, 398, 418, 451, 501, 545, 600, 643, 656, 695, 724, 755, 789, 806, 848, 862, 891, 911, 957, 971, 989, 997, 1036, 1070, 1121, 1124, 1148, 1201, 1204, 1236, 1245, 1294, 1315, 1323, 1342, 1374, 1401, 1406, 1422, 1442, 1462, 1494, 1533, 1605, 1621, 1648, 1777, 2950, 3055, 3078, 3092, 3114, 3132, 3172, 3178, 3212, 3214
Zero-point energy: 494.4 kJ/mol
Entropy at 298.15 K (vibrations below 60 cm^-1 counted as 60): 501.6 J/(mol K)
Rotational constants (GHz): 0.875, 0.308, 0.257

25
C10H10ClNO3
C -1.241 2.138 -1.527
H 1.216 -1.065 -0.661
C -0.234 0.022 1.469
C 1.620 -1.333 0.317
H -0.161 2.482 0.284
C -1.943 1.207 -2.281
C 1.262 -0.305 1.366
O 1.932 1.838 1.969
C -2.118 -0.094 -1.831
C -0.851 0.448 0.166
H -0.348 0.800 2.223
Cl -2.620 1.679 -3.803
H -1.126 3.148 -1.891
O 0.577 -3.002 1.698
H 1.613 -0.613 2.349
C 1.145 -2.714 0.672
N 2.001 0.985 1.096
C -0.701 1.753 -0.307
O 2.591 1.115 0.036
H 2.703 -1.387 0.181
H 1.361 -3.487 -0.084
C -1.569 -0.463 -0.608
H -1.712 -1.474 -0.247
H -0.720 -0.878 1.841
H -2.677 -0.800 -2.426

C1C[C@H]2COCS[C@@H]2CN1, C7H13NOS:

Vibrational wavenumbers, cm⁻¹: 68, 120, 196, 275, 292, 327, 344, 369, 391, 439, 466, 553, 629, 718, 767, 783, 843, 886, 905, 950, 966, 989, 997, 1017, 1067, 1087, 1138, 1149, 1162, 1171, 1190, 1231, 1255, 1281, 1306, 1320, 1327, 1341, 1363, 1364, 1383, 1397, 1400, 1416, 1480, 1488, 1497, 1498, 1502, 1512, 2996, 3010, 3013, 3024, 3029, 3030, 3039, 3064, 3090, 3094, 3095, 3131, 3515
Zero-point energy: 530.8 kJ/mol
Entropy at 298.15 K (vibrations below 60 cm^-1 counted as 60): 389.3 J/(mol K)
Rotational constants (GHz): 2.019, 0.948, 0.691

23
C7H13NOS
H -1.513 2.123 1.245
H -1.411 0.651 -0.750
O 0.770 0.192 -2.595
H 1.641 -1.414 -1.629
H 1.653 1.975 -2.943
C 0.403 -0.362 -0.206
C -0.625 -1.013 2.001
C -0.249 -1.485 0.600
H 2.337 1.059 -1.580
H 0.283 -0.778 2.563
C -0.493 0.870 -0.196
H 0.071 1.556 1.752
H -1.145 -1.801 2.545
H -1.155 -1.814 0.079
C -0.848 1.260 1.241
H 0.422 -2.347 0.654
S 0.326 2.286 -0.998
H -0.095 -1.504 -1.969
C 1.416 1.328 -2.104
C 0.703 -0.847 -1.625
H 1.338 -0.082 0.292
N -1.460 0.183 2.004
H -2.371 -0.036 1.621

N#CCCN(C=O)CF, C5H7FN2O:

Vibrational wavenumbers, cm⁻¹: 48, 70, 101, 125, 170, 270, 320, 352, 375, 413, 508, 589, 722, 815, 842, 976, 1014, 1026, 1031, 1060, 1084, 1205, 1262, 1278, 1337, 1371, 1402, 1430, 1432, 1461, 1481, 1493, 1529, 1762, 2297, 3012, 3076, 3084, 3090, 3128, 3144, 3156
Zero-point energy: 325.0 kJ/mol
Entropy at 298.15 K (vibrations below 60 cm^-1 counted as 60): 401.3 J/(mol K)
Rotational constants (GHz): 1.869, 1.309, 0.923

16
C5H7FN2O
C -0.296 1.656 0.568
H 0.493 2.120 -0.020
H 1.059 0.348 1.585
C 1.620 -0.455 -0.789
C -1.517 1.586 -0.234
O 2.442 0.385 -0.497
H -0.479 2.276 1.444
F -0.326 -2.714 0.371
H -0.614 -0.226 1.602
N 0.421 -0.593 -0.149
H 1.755 -1.175 -1.607
C -0.472 -1.636 -0.493
H -1.503 -1.301 -0.415
C 0.149 0.257 0.996
H -0.253 -1.986 -1.499
N -2.478 1.459 -0.864